Calculated reaction thermochemistry (gas phase, 298.15 K, from a machine-learned potential, ±3 kJ/mol)

{"reaction": "CN(C)CC(=O)O + ClCl -> CN(C)C(Cl)C(=O)O + Cl", "type": "chlorination of a saturated carbon", "heat_of_reaction_kj_per_mol": -123.3}
{"reaction": "CN(C)CC(=O)O -> CN(C)C + O=C=O", "type": "loss of carbon dioxide", "heat_of_reaction_kj_per_mol": -27.4}
{"reaction": "CC(=O)CC1CN1Cc1ccccc1 + ClCl -> CC(=O)CC1CN1Cc1cccc(Cl)c1 + Cl", "type": "chlorination of the aromatic ring", "heat_of_reaction_kj_per_mol": -122.0}
{"reaction": "CC(=O)CC1CN1Cc1ccccc1 + [H][H] -> CC(O)CC1CN1Cc1ccccc1", "type": "hydrogenation of the C=O bond", "heat_of_reaction_kj_per_mol": -63.5}
{"reaction": "OCCc1ccc(C2CC2)[nH]1 + [H][H] -> CCCc1ccc(CCO)[nH]1", "type": "opening of the three-membered ring with hydrogen", "heat_of_reaction_kj_per_mol": -150.0}
{"reaction": "OCCc1ccc(C2CC2)[nH]1 -> O=CCc1ccc(C2CC2)[nH]1 + [H][H]", "type": "loss of hydrogen from the alcohol", "heat_of_reaction_kj_per_mol": 75.7}
{"reaction": "NC=C=CCN + BrBr -> NC=C(Br)C(Br)CN", "type": "addition of bromine to the C=C bond", "heat_of_reaction_kj_per_mol": -192.8}
{"reaction": "NC=C=CCN + Cl -> NC=C(Cl)CCN", "type": "addition of hydrogen chloride to the C=C bond", "heat_of_reaction_kj_per_mol": -132.5}